Distorted molecules: calculated positions (Å) and forces (eV/Å, ±0.009); atoms in the order of the SMILES, hydrogens last

C#CC[C@H]1C=C1SC

Energy above the relaxed shape: 0.324 eV

16
positions, forces
C -1.937 -1.140 1.578 0.007 -0.002 -0.019
C -1.391 -1.239 0.507 0.019 -0.003 -0.012
C -0.693 -1.342 -0.774 0.027 -0.014 -0.003
C 0.728 -0.799 -0.712 -0.149 0.117 0.281
C 1.384 -0.229 -1.936 0.022 0.414 -0.017
C 1.018 0.637 -1.036 -0.175 2.203 0.251
S 0.789 2.416 -0.473 0.411 -3.119 -1.126
C 0.389 1.982 1.209 -0.091 0.565 0.439
H -2.431 -1.062 2.513 -0.009 0.000 0.022
H -1.249 -0.795 -1.537 -0.008 0.015 -0.006
H -0.671 -2.390 -1.080 -0.001 -0.017 0.000
H 1.343 -1.286 0.042 0.004 -0.044 -0.002
H 1.794 -0.442 -2.903 0.025 -0.064 -0.012
H 0.090 2.950 1.605 -0.097 -0.073 0.440
H 1.251 1.617 1.759 0.024 0.005 -0.071
H -0.437 1.281 1.289 -0.010 0.017 -0.163

S/C=N/Cc1cccs1

Energy above the relaxed shape: 0.409 eV

16
positions, forces
S 1.199 -1.484 3.731 -0.295 -0.387 -0.328
C 0.117 -1.291 2.331 1.219 -3.058 1.750
N -0.162 -0.214 1.855 -1.068 4.045 -1.638
C -1.053 -0.147 0.698 -0.162 -3.557 0.131
C -0.392 0.333 -0.504 0.906 1.538 -0.971
C -0.354 -0.153 -1.789 -0.046 0.332 1.302
C 0.344 0.700 -2.677 -0.110 -1.176 -0.373
C 0.838 1.797 -2.059 1.357 1.517 -1.814
S 0.439 1.879 -0.422 -0.238 -0.528 0.324
H 1.401 -0.181 3.858 0.069 0.365 0.048
H -0.243 -2.233 1.942 -0.151 -0.524 -0.053
H -1.452 -1.206 0.449 0.483 1.254 0.316
H -1.919 0.408 0.929 -0.837 0.936 0.499
H -0.778 -1.103 -2.019 -0.239 -0.415 -0.341
H 0.522 0.370 -3.693 0.093 0.503 0.012
H 1.493 2.545 -2.602 -0.983 -0.844 1.136